Enthalpies of isomers (calculated, isolated molecules, 298.15 K, ±0.3 kcal/mol):

C16H26BN3O2

isomer	relative enthalpy (kcal/mol)
C[C@]12N[C@H](N)C[C@H]1NC[C@@H]2[C@H](CCc1ccccc1)B(O)O	0.0
C[C@]12N[C@@H](N)C[C@H]1NC[C@H]2[C@H](CCc1ccccc1)B(O)O	2.3
C[C@]12N[C@H](N)C[C@H]1NC[C@H]2[C@H](CCc1ccccc1)B(O)O	2.5
C[C@]12N[C@H](N)C[C@@H]1NC[C@@H]2[C@H](CCc1ccccc1)B(O)O	13.7

C9H18

isomer	relative enthalpy (kcal/mol)
CC[C@H]1C[C@@H]1C(C)(C)C	0.0
CC[C@H]1C[C@H]1C(C)(C)C	4.5